## Deprotonation enthalpies, calculated (isolated molecules, 298.15 K, from a machine-learned potential, ±0.02 eV)

### CS(=O)(=O)OCCCN

{"ion_formed": "[CH2-]S(=O)(=O)OCCCN", "atom": "C", "deprotonation_enthalpy_ev": 15.767}
{"ion_formed": "CS(=O)(=O)OCCC[NH-]", "atom": "N", "deprotonation_enthalpy_ev": 16.322}

### CS(=O)(=O)OCCS

{"ion_formed": "CS(=O)(=O)OCC[S-]", "atom": "S", "deprotonation_enthalpy_ev": 14.887}
{"ion_formed": "[CH2-]S(=O)(=O)OCCS", "atom": "C", "deprotonation_enthalpy_ev": 15.532}

### CSC(C)OS(C)(=O)=O

{"ion_formed": "[CH2-]S(=O)(=O)OC(C)SC", "atom": "C", "deprotonation_enthalpy_ev": 15.509}

### C#CCCCO[N+](=O)[O-]

{"ion_formed": "[C-]#CCCCO[N+](=O)[O-]", "atom": "C", "deprotonation_enthalpy_ev": 16.114}